# Conformers (computed, isolated molecules, atoms numbered as in the SMILES, hydrogens last, machine-learned potential, ±0.1 kcal/mol)

## C[C@@H](C#N)Cc1ccccc1

conformer  shape                              energy above the lowest (kcal/mol)
1          C1-C2-C5-C6 64°; C2-C5-C6-C7 75°   0.00
2          C1-C2-C5-C6 174°; C2-C5-C6-C7 89°  0.08
3          C1-C2-C5-C6 -57°; C2-C5-C6-C7 98°  0.16

## O=C(CO)c1nc2c(C(F)F)nc(Cl)c(OCS)c2o1

conformer  shape                                                                                                                          energy above the lowest (kcal/mol)
1          O1-C2-C3-O4 -1°; C2-C3-O4-H23 1°; O1-C2-C5-N6 -179°; C7-C8-C9-F10 -59°; C13-C15-O16-C17 -157°; hydrogen bond O4-H···O1 2.07 Å  0.00
2          O1-C2-C3-O4 1°; C2-C3-O4-H23 -1°; O1-C2-C5-N6 -179°; C7-C8-C9-F10 -57°; C13-C15-O16-C17 80°; hydrogen bond O4-H···O1 2.07 Å    0.90
3          O1-C2-C3-O4 134°; C2-C3-O4-H23 67°; O1-C2-C5-N6 174°; C7-C8-C9-F10 58°; C13-C15-O16-C17 -157°; hydrogen bond O4-H···N6 2.18 Å  1.31
4          O1-C2-C3-O4 1°; C2-C3-O4-H23 -1°; O1-C2-C5-N6 -180°; C7-C8-C9-F10 -59°; C13-C15-O16-C17 161°; hydrogen bond O4-H···O1 2.07 Å   2.81